## Calculated bond dissociation enthalpies (gas phase, 298.15 K, ±0.5 kcal/mol)

### CC(C)C(C)Cl

bond	radicals formed	bond dissociation enthalpy (kcal/mol)
C-C	[CH3] (methyl radical) + C[CH]C(C)Cl	86.7
C-C	C[CH]C (isopropyl radical) + C[CH]Cl	86.1
C-C	CC(C)[CH]Cl + [CH3] (methyl radical)	88.3
C-Cl	C[CH]C(C)C + [Cl] (chlorine atom)	85.5
C-H	[CH2]C(C)C(C)Cl + [H] (hydrogen atom)	101.9
C-H	C[C](C)C(C)Cl + [H] (hydrogen atom)	94.9
C-H	C[C](Cl)C(C)C + [H] (hydrogen atom)	96.0
C-H	[CH2]C(Cl)C(C)C + [H] (hydrogen atom)	101.6

### CC(=O)C1CCN(CO)CC1

bond	radicals formed	bond dissociation enthalpy (kcal/mol)
C-C	[CH3] (methyl radical) + O=[C]C1CCN(CO)CC1	84.1
C-C	C[C]=O (acetyl radical) + OCN1CC[CH]CC1	82.4
C-N	CC(=O)C1CC[N]CC1 + [CH2]O	83.0
C-O	[CH2]N1CCC(C(C)=O)CC1 + [OH] (hydroxyl radical)	90.5
C-H	[CH2]C(=O)C1CCN(CO)CC1 + [H] (hydrogen atom)	96.0
C-H	CC(=O)[C]1CCN(CO)CC1 + [H] (hydrogen atom)	89.0
C-H	CC(=O)C1[CH]CN(CO)CC1 + [H] (hydrogen atom)	100.8
C-H	CC(=O)C1C[CH]N(CO)CC1 + [H] (hydrogen atom)	91.8
C-H	CC(=O)C1CCN([CH]O)CC1 + [H] (hydrogen atom)	95.5
O-H	CC(=O)C1CCN(C[O])CC1 + [H] (hydrogen atom)	104.9

### O=C1CCC(Cl)CC1Br

bond	radicals formed	bond dissociation enthalpy (kcal/mol)
C-Cl	O=C1CC[CH]CC1Br + [Cl] (chlorine atom)	85.0
C-Br	O=C1[CH]CC(Cl)CC1 + [Br] (bromine atom)	61.2
C-H	O=C1[CH]CC(Cl)CC1Br + [H] (hydrogen atom)	92.3
C-H	O=C1C[CH]C(Cl)CC1Br + [H] (hydrogen atom)	100.2
C-H	O=C1CC[C](Cl)CC1Br + [H] (hydrogen atom)	97.3
C-H	O=C1CCC(Cl)[CH]C1Br + [H] (hydrogen atom)	96.9
C-H	O=C1CCC(Cl)C[C]1Br + [H] (hydrogen atom)	89.6

### NCc1ccccc1C=O

bond	radicals formed	bond dissociation enthalpy (kcal/mol)
C-N	[NH2] (amino radical) + [CH2]c1ccccc1C=O	73.5
C-C	[CH2]N + O=Cc1[c]cccc1	95.7
C-C	NCc1[c]cccc1 + [CH]=O (formyl radical)	98.8
N-H	[NH]Cc1ccccc1C=O + [H] (hydrogen atom)	101.0
C-H	N[CH]c1ccccc1C=O + [H] (hydrogen atom)	75.7
C-H	NCc1[c]cccc1C=O + [H] (hydrogen atom)	112.8
C-H	NCc1c[c]ccc1C=O + [H] (hydrogen atom)	112.6
C-H	NCc1cc[c]cc1C=O + [H] (hydrogen atom)	113.3
C-H	NCc1ccc[c]c1C=O + [H] (hydrogen atom)	113.0
C-H	NCc1ccccc1[C]=O + [H] (hydrogen atom)	90.6

### O=Cc1cccc(C(=O)NCF)c1

bond	radicals formed	bond dissociation enthalpy (kcal/mol)
C-C	[CH]=O (formyl radical) + O=C(NCF)c1c[c]ccc1	99.1
C-C	O=Cc1c[c]ccc1 + O=[C]NCF	101.5
C-N	O=[C]c1cccc(C=O)c1 + [NH]CF	95.5
C-N	[NH]C(=O)c1cccc(C=O)c1 + [CH2]F	99.5
C-F	[CH2]NC(=O)c1cccc(C=O)c1 + [F] (fluorine atom)	108.2
C-H	O=[C]c1cccc(C(=O)NCF)c1 + [H] (hydrogen atom)	91.4
C-H	O=Cc1[c]ccc(C(=O)NCF)c1 + [H] (hydrogen atom)	113.7
C-H	O=Cc1c[c]cc(C(=O)NCF)c1 + [H] (hydrogen atom)	113.4
C-H	O=Cc1cc[c]c(C(=O)NCF)c1 + [H] (hydrogen atom)	111.2
N-H	O=Cc1cccc(C(=O)[N]CF)c1 + [H] (hydrogen atom)	108.4
C-H	O=Cc1cccc(C(=O)N[CH]F)c1 + [H] (hydrogen atom)	98.6
C-H	O=Cc1[c]c(C(=O)NCF)ccc1 + [H] (hydrogen atom)	112.7

### BrCSCOc1ccccc1

bond	radicals formed	bond dissociation enthalpy (kcal/mol)
C-Br	[Br] (bromine atom) + [CH2]SCOc1ccccc1	63.8
C-S	[CH2]Br + [S]COc1ccccc1	73.6
C-S	[S]CBr + [CH2]Oc1ccccc1	73.7
C-O	[CH2]SCBr + [O]c1ccccc1 (phenoxy radical)	60.7
C-O	[O]CSCBr + [c]1ccccc1 (phenyl radical)	100.6
C-H	Br[CH]SCOc1ccccc1 + [H] (hydrogen atom)	94.9
C-H	BrCS[CH]Oc1ccccc1 + [H] (hydrogen atom)	93.7
C-H	BrCSCOc1[c]cccc1 + [H] (hydrogen atom)	112.0
C-H	BrCSCOc1c[c]ccc1 + [H] (hydrogen atom)	112.7
C-H	BrCSCOc1cc[c]cc1 + [H] (hydrogen atom)	113.7